Vibrations of O=S(=O)(c1ccccc1)[C@H]1CCC[C@H]2CC[C@H]21, C14H18O2S (calculated, isolated molecules, harmonic):

Vibrational wavenumbers, cm⁻¹: 30, 52, 55, 100, 149, 179, 189, 207, 242, 273, 294, 311, 323, 363, 406, 409, 438, 465, 496, 556, 600, 614, 622, 665, 703, 731, 751, 768, 800, 816, 865, 868, 905, 912, 939, 945, 951, 963, 981, 998, 1007, 1014, 1016, 1045, 1063, 1078, 1096, 1113, 1116, 1136, 1158, 1176, 1182, 1184, 1196, 1204, 1220, 1252, 1261, 1267, 1278, 1282, 1311, 1325, 1342, 1343, 1352, 1364, 1369, 1382, 1396, 1401, 1480, 1484, 1494, 1497, 1504, 1513, 1516, 1632, 1636, 3021, 3028, 3031, 3048, 3052, 3058, 3066, 3082, 3084, 3087, 3108, 3116, 3142, 3186, 3195, 3202, 3210, 3215
Zero-point energy: 186.6 kcal/mol
Entropy at 298.15 K (vibrations below 60 cm^-1 counted as 60): 504.3 J/(mol K)
Rotational constants (GHz): 0.739, 0.327, 0.278